Distorted molecules: calculated positions (Å), relaxed positions (Å), forces (eV/Å, ±0.009) and work on the way back, half of force times distance (eV); atoms in the order of the SMILES, hydrogens last

**COC/C=C/N(C)COc1ccccc1**

atom x y z x0 y0 z0 Fx Fy Fz work
C1 3.494 1.877 0.719 3.397 1.939 0.631 -5.035 4.623 0.684 0.357
O2 3.495 2.252 2.068 3.431 2.178 2.019 -1.103 -4.659 1.364 0.174
C3 2.816 1.006 2.725 2.805 1.140 2.759 -2.804 7.733 4.941 0.618
C4 1.253 1.145 2.529 1.323 1.095 2.573 11.844 -18.626 -6.817 0.730
C5 0.786 0.039 1.900 0.723 0.048 1.992 -4.094 -0.261 -0.312 0.113
N6 -0.741 -0.070 1.729 -0.642 -0.146 1.827 7.568 -2.833 1.385 0.550
C7 -1.389 1.178 2.151 -1.515 0.966 2.147 -4.515 -9.899 0.327 1.333
C8 -1.024 -0.954 0.664 -1.027 -0.938 0.718 1.314 0.170 0.745 0.020
O9 -1.000 -0.141 -0.534 -0.887 -0.176 -0.486 1.604 1.554 2.565 0.125
C10 -1.130 -0.683 -1.703 -1.263 -0.773 -1.649 -2.812 -8.139 4.619 0.678
C11 -1.045 -0.044 -2.803 -1.163 0.019 -2.795 -1.027 4.165 -4.838 0.172
C12 -1.672 -0.686 -4.042 -1.522 -0.499 -4.028 4.842 6.848 1.938 1.017
C13 -1.985 -1.964 -4.063 -1.986 -1.809 -4.138 -0.840 1.064 -4.052 0.235
C14 -1.993 -2.656 -2.902 -2.082 -2.590 -2.997 0.023 -0.625 4.278 -0.225
C15 -1.664 -2.143 -1.576 -1.723 -2.084 -1.747 0.823 3.796 -8.635 0.826
H16 2.445 1.852 0.268 2.375 1.910 0.247 0.678 0.084 0.832 -0.030
H17 3.870 2.730 0.319 3.939 2.751 0.154 1.747 1.997 -2.079 0.253
H18 3.847 1.039 0.381 3.887 0.989 0.386 3.047 -4.858 -0.954 0.180
H19 2.920 1.285 3.928 3.062 1.344 3.798 0.211 -0.854 -2.935 0.181
H20 3.242 0.101 2.591 3.243 0.172 2.482 1.469 -2.693 -1.213 -0.029
H21 0.900 1.860 2.780 0.756 1.952 2.912 -8.184 15.434 5.429 1.658
H22 1.267 -0.944 1.486 1.324 -0.780 1.633 -0.258 2.424 1.153 0.276
H23 -2.307 0.639 1.832 -2.546 0.655 1.999 -1.496 1.668 1.129 0.286
H24 -1.235 1.609 1.366 -1.315 1.840 1.522 2.148 7.899 -7.152 0.269
H25 -1.313 1.133 3.127 -1.380 1.242 3.190 0.576 1.665 4.538 0.214
H26 -2.030 -1.267 0.829 -2.070 -1.240 0.827 -0.812 -0.880 -0.398 0.005
H27 -0.191 -1.946 0.683 -0.388 -1.822 0.664 -2.496 2.999 -0.327 0.435
H28 -0.765 1.148 -2.556 -0.804 1.032 -2.692 -0.750 -3.191 -1.581 0.307
H29 -1.430 0.079 -4.842 -1.440 0.122 -4.909 -1.207 -1.700 0.108 -0.034
H30 -2.277 -2.186 -5.145 -2.267 -2.211 -5.099 0.071 -1.180 1.990 0.061
H31 -2.422 -3.591 -3.047 -2.438 -3.609 -3.066 -0.379 -1.998 0.602 0.015
H32 -1.679 -2.719 -0.757 -1.805 -2.718 -0.878 -0.154 -1.725 2.669 -0.153

Sum of the work: 10.618 eV. Energy above the relaxed shape: 10.868 eV

**C#CCCN(C=O)CP(C)C**

atom x y z x0 y0 z0 Fx Fy Fz work
C1 3.003 1.333 0.436 3.103 1.332 0.373 2.310 0.331 -1.864 0.174
C2 1.965 1.163 1.048 2.145 1.250 1.101 7.887 1.043 -4.124 0.646
C3 0.932 1.249 1.829 0.944 1.163 1.925 -3.981 -3.045 8.185 0.500
C4 -0.248 1.690 1.114 -0.268 1.783 1.215 -0.863 9.348 11.292 1.014
N5 -0.573 1.300 0.013 -0.588 1.177 -0.058 -4.840 -8.164 -13.488 1.017
C6 -0.117 1.753 -1.307 -0.181 1.758 -1.217 0.110 3.234 8.513 0.388
O7 -0.358 1.193 -2.272 -0.381 1.311 -2.329 -0.527 -1.863 -4.933 0.037
C8 -1.465 0.013 -0.020 -1.350 -0.056 -0.115 9.487 -0.547 -7.467 0.919
P9 -0.399 -1.599 0.248 -0.362 -1.596 0.233 -1.762 0.544 1.317 -0.042
C10 -1.705 -2.826 -0.282 -1.665 -2.795 -0.253 -0.700 -1.203 -0.609 -0.041
C11 0.560 -1.457 -1.192 0.679 -1.624 -1.274 5.300 -3.849 -0.925 0.675
H12 3.988 1.521 -0.198 3.956 1.398 -0.255 -2.935 -0.714 1.839 0.038
H13 0.783 0.172 2.198 0.743 0.118 2.161 -0.390 0.873 -0.480 -0.007
H14 1.055 1.707 2.938 1.101 1.693 2.866 -0.029 -0.201 -2.776 0.101
H15 -0.136 2.860 0.976 -0.075 2.842 1.043 0.293 -1.280 0.658 0.042
H16 -1.162 1.685 1.847 -1.141 1.707 1.867 1.379 -0.054 -0.823 0.006
H17 0.324 2.782 -0.979 0.351 2.704 -1.044 -0.022 -1.059 -1.634 0.094
H18 -2.127 0.070 0.604 -2.164 -0.001 0.613 -7.213 0.938 6.884 0.131
H19 -1.819 -0.114 -1.045 -1.778 -0.121 -1.116 -0.213 0.334 0.178 -0.012
H20 -1.215 -3.891 -0.354 -1.245 -3.800 -0.255 -1.005 1.934 0.551 0.130
H21 -2.192 -2.690 -1.339 -2.065 -2.578 -1.245 0.855 0.199 1.897 0.155
H22 -2.528 -2.771 0.537 -2.477 -2.774 0.474 1.326 -0.470 -1.482 0.081
H23 1.499 -0.884 -1.189 1.417 -0.825 -1.217 -0.976 0.821 0.240 0.061
H24 0.061 -1.457 -2.101 0.089 -1.492 -2.181 -0.950 0.532 -1.692 0.045
H25 1.319 -2.545 -1.343 1.211 -2.575 -1.313 -2.540 2.321 0.738 0.113

Sum of the work: 6.265 eV. Energy above the relaxed shape: 6.041 eV